Tautomeric equilibria, computed (isolated molecules, 298.15 K, from a machine-learned potential, ±1.2 kJ/mol):

tautomer A	tautomer B	ΔH (A to B) (kJ/mol)	ΔG (A to B) (kJ/mol)	B at equilibrium (%)
CC(F)C(N)=O	CC(F)C(=N)O	52.5	54.4	<1
CC(F)C(N)=O	CC(F)=C(N)O	111.2	111.6	<1
CCCC(F)C(=O)O	CCCC(F)=C(O)O	104.4	101.3	<1